Calculated enthalpies of isomers (isolated molecules, 298.15 K, from a machine-learned potential, ±0.01 eV):

C7H13O2P

| isomer | relative enthalpy (eV) |
| --- | --- |
| CC(=O)O/C=C(/C)P(C)C | 0.088 |
| CC(=O)O/C=C(\C)P(C)C | 0.000 |

C10H9ClO3

| isomer | relative enthalpy (eV) |
| --- | --- |
| O=C(/C=C/c1ccc(Cl)cc1)OCO | 0.000 |
| O=C(/C=C\c1ccc(Cl)cc1)OCO | 0.225 |

C12H14S

| isomer | relative enthalpy (eV) |
| --- | --- |
| C=C(/C=C/Cc1ccccc1)SC | 0.000 |
| C=C(/C=C\Cc1ccccc1)SC | 0.101 |